A distorted molecule, calculated positions (bohr) and forces (hartree/bohr, ±0.00018). Atoms in the order of the SMILES, hydrogens last

CC(=O)OCc1cccc(P(=O)(O)O)c1

Energy above the relaxed shape: 0.4095 hartree

C1: at (-0.880, -3.607, 7.345); force (0.0281, 0.0821, -0.1257)
C2: at (-2.135, -3.986, 4.543); force (0.2507, -0.0029, 0.0919)
O3: at (-3.874, -3.352, 3.625); force (-0.2057, 0.0463, -0.0687)
O4: at (0.127, -4.342, 2.918); force (-0.0439, -0.0227, -0.0142)
C5: at (-0.883, -4.398, 0.312); force (0.1112, 0.1199, 0.0290)
C6: at (-1.356, -1.330, -0.569); force (0.4919, -0.3718, 0.0274)
C7: at (-2.902, 0.044, -0.845); force (-0.5076, 0.2562, -0.0722)
C8: at (-3.205, 2.330, -2.258); force (-0.0149, 0.0036, 0.0415)
C9: at (-0.988, 3.610, -2.847); force (-0.2016, 0.0750, -0.0050)
C10: at (0.761, 2.110, -2.576); force (0.2717, -0.1195, 0.0132)
P11: at (3.827, 3.730, -3.225); force (0.0685, -0.1524, -0.1150)
O12: at (6.190, 2.129, -3.051); force (-0.0436, 0.0135, -0.0038)
O13: at (3.844, 5.042, -6.125); force (-0.0060, -0.0297, 0.0183)
O14: at (3.919, 5.882, -1.581); force (0.0567, 0.1896, 0.0782)
C15: at (1.042, -0.461, -1.694); force (-0.0386, 0.0482, 0.0208)
H16: at (-2.258, -3.657, 8.544); force (-0.0822, 0.0159, 0.0774)
H17: at (0.424, -1.725, 7.219); force (-0.0340, -0.0559, 0.0063)
H18: at (-0.101, -5.295, 7.434); force (0.0642, -0.0704, 0.0150)
H19: at (0.314, -5.557, -0.853); force (0.0174, 0.0140, -0.0061)
H20: at (-2.482, -5.141, 0.220); force (-0.1437, -0.0672, 0.0021)
H21: at (-4.991, -1.111, -0.449); force (0.0427, 0.0451, -0.0034)
H22: at (-5.118, 2.975, -2.181); force (-0.0044, 0.0132, -0.0103)
H23: at (-0.902, 5.563, -3.256); force (0.0016, 0.0135, -0.0125)
H24: at (4.524, 3.718, -7.256); force (-0.0076, 0.0182, 0.0146)
H25: at (5.554, 7.231, -1.897); force (-0.0736, -0.0648, 0.0126)
H26: at (2.838, -1.329, -1.259); force (0.0028, 0.0029, -0.0114)